Reaction energies, computed (gas phase, 298.15 K, ±0.03 eV)

reaction: ΔH (eV), ΔG (eV)
O=[N+]([O-])c1cccc(S)n1 + ClCl → O=[N+]([O-])c1ccc(Cl)c(S)n1 + Cl: -1.198, -1.168